# Effects of one substituent, computed (isolated molecules, 298.15 K, from a machine-learned potential, ±0.02 eV)

## Bond dissociation enthalpy

substituent     molecule                 product                           bond dissociation enthalpy (eV)
silyl           COC(=O)CC([SiH3])(OC)OC  COC(=O)CC([O])([SiH3])OC + [CH3]  3.010
methoxymethyl   COCC(CC(=O)OC)(OC)OC     COCC([O])(CC(=O)OC)OC + [CH3]     3.527
2-hydroxyethyl  COC(=O)CC(CCO)(OC)OC     COC(=O)CC([O])(CCO)OC + [CH3]     3.569
H               COC(=O)CC(OC)OC          COC(=O)CC([O])OC + [CH3]          3.602
carboxy         COC(=O)CC(OC)(OC)C(=O)O  COC(=O)CC([O])(OC)C(=O)O + [CH3]  3.633
methyl          COC(=O)CC(C)(OC)OC       COC(=O)CC(C)([O])OC + [CH3]       3.633
hydroxy         COC(=O)CC(O)(OC)OC       COC(=O)CC([O])(O)OC + [CH3]       3.894

substituent      molecule             product                       bond dissociation enthalpy (eV)
acetyl           CC(=O)N1CCN(F)CC1    CC(=O)N1C[CH]N(F)CC1 + [H]    4.205
formyl           O=CN1CCN(F)CC1       O=CN1C[CH]N(F)CC1 + [H]       4.222
mercapto         FN1CCN(S)CC1         FN1[CH]CN(S)CC1 + [H]         4.225
fluoro           FN1CCN(F)CC1         FN1[CH]CN(F)CC1 + [H]         4.227
carbamoyl        NC(=O)N1CCN(F)CC1    NC(=O)N1C[CH]N(F)CC1 + [H]    4.227
phenyl           FN1CCN(c2ccccc2)CC1  FN1[CH]CN(c2ccccc2)CC1 + [H]  4.229
cyano            N#CN1CCN(F)CC1       N#CN1C[CH]N(F)CC1 + [H]       4.231
trifluoromethyl  FN1CCN(C(F)(F)F)CC1  FN1[CH]CN(C(F)(F)F)CC1 + [H]  4.238

## Proton affinity

substituent    molecule              product                   proton affinity (eV)
cyano          C#Cc1coc(C#N)n1       C#Cc1coc(C#N)[nH+]1       8.471
ethynyl        C#Cc1coc(C#C)n1       C#Cc1coc(C#C)[nH+]1       9.150
methoxy        C#Cc1coc(OC)n1        C#Cc1coc(OC)[nH+]1        9.363
hydroxymethyl  C#Cc1coc(CO)n1        C#Cc1coc(CO)[nH+]1        9.373
methylthio     C#Cc1coc(SC)n1        C#Cc1coc(SC)[nH+]1        9.381
cyclopropyl    C#Cc1coc(C2CC2)n1     C#Cc1coc(C2CC2)[nH+]1     9.522
tert-butyl     C#Cc1coc(C(C)(C)C)n1  C#Cc1coc(C(C)(C)C)[nH+]1  9.535
dimethylamino  C#Cc1coc(N(C)C)n1     C#Cc1coc(N(C)C)[nH+]1     9.822